# Heats of reaction (computed, gas phase, 298.15 K, machine-learned potential, ±4 kJ/mol)

reaction: heat of reaction (kJ/mol) | ΔG (kJ/mol)
O=C(O)c1ccc2ccc(C(F)(F)F)cc2n1 + O[N+](=O)[O-] (nitric acid) → O=C(O)c1cc([N+](=O)[O-])c2ccc(C(F)(F)F)cc2n1 + O (water): -93 | -87
O=C(O)c1ccc2ccc(C(F)(F)F)cc2n1 → FC(F)(F)c1ccc2cccnc2c1 + O=C=O (carbon dioxide): -15 | -61
O=C(O)c1ccc2ccc(C(F)(F)F)cc2n1 + O[N+](=O)[O-] (nitric acid) → O=C(O)c1ccc2ccc(C(F)(F)F)c([N+](=O)[O-])c2n1 + O (water): -75 | -69
O=C(O)c1ccc2ccc(C(F)(F)F)cc2n1 + CN (methylamine) → CNC(=O)c1ccc2ccc(C(F)(F)F)cc2n1 + O (water): -42 | -41
O=C(O)c1ccc2ccc(C(F)(F)F)nc2c1 + C (methane) → Cc1ccc2ccc(C(F)(F)F)nc2c1 + O=CO (formic acid): 35 | 25
O=C(O)c1ccc2ccc(C(F)(F)F)nc2c1 + CN (methylamine) → CNC(=O)c1ccc2ccc(C(F)(F)F)nc2c1 + O (water): -27 | -25
O=C(O)c1ccc2ccc(C(F)(F)F)nc2c1 + ClCl (chlorine) → O=C(O)c1ccc2cc(Cl)c(C(F)(F)F)nc2c1 + Cl (hydrogen chloride): -104 | -101
O=C(O)c1ccc2ccc(C(F)(F)F)nc2c1 + O[N+](=O)[O-] (nitric acid) → O=C(O)c1ccc2ccc(C(F)(F)F)nc2c1[N+](=O)[O-] + O (water): -79 | -72
O=C(O)c1ccc2ccc(CO)cc2n1 + C (methane) → Cc1ccc2ccc(CO)cc2n1 + O=CO (formic acid): 37 | 24
O=C(O)c1ccc2ccc(CO)cc2n1 + O[N+](=O)[O-] (nitric acid) → O=C(O)c1ccc2cc([N+](=O)[O-])c(CO)cc2n1 + O (water): -113 | -103
O=C(O)c1ccc2ccc(CO)cc2n1 + C (methane) → CO (methanol) + Cc1ccc2ccc(C(=O)O)nc2c1: 18 | 8
O=C(O)c1ccc2ccc(CO)cc2n1 + CO (methanol) → COC(=O)c1ccc2ccc(CO)cc2n1 + O (water): -7 | -2
O=C(O)c1ccc2ccc(CO)nc2c1 → O=Cc1ccc2ccc(C(=O)O)cc2n1 + [H][H] (hydrogen): 76 | 40
O=C(O)c1ccc2ccc(CO)nc2c1 → OCc1ccc2ccccc2n1 + O=C=O (carbon dioxide): -19 | -64
O=C(O)c1ccc2ccc(CO)nc2c1 + CO (methanol) → COC(=O)c1ccc2ccc(CO)nc2c1 + O (water): -21 | -16
O=C(O)c1ccc2ccc(CO)nc2c1 + C (methane) → Cc1ccc2ccc(CO)nc2c1 + O=CO (formic acid): 37 | 27